Calculated conformers of C=CS(=O)(=O)CCCl (gas phase, atoms numbered as in the SMILES, hydrogens last, machine-learned potential, ±0.4 kJ/mol):

{"conformer": "1", "shape": "C1-C2-S3-O4 -135°; C2-S3-C6-C7 79°; S3-C6-C7-Cl8 -77°", "relative_energy_kj_per_mol": 0.00}
{"conformer": "2", "shape": "C1-C2-S3-O4 -2°; C2-S3-C6-C7 176°; S3-C6-C7-Cl8 180°", "relative_energy_kj_per_mol": 0.53}
{"conformer": "3", "shape": "C1-C2-S3-O4 127°; C2-S3-C6-C7 73°; S3-C6-C7-Cl8 -84°", "relative_energy_kj_per_mol": 2.81}
{"conformer": "4", "shape": "C1-C2-S3-O4 2°; C2-S3-C6-C7 68°; S3-C6-C7-Cl8 82°", "relative_energy_kj_per_mol": 11.35}
{"conformer": "5", "shape": "C1-C2-S3-O4 132°; C2-S3-C6-C7 169°; S3-C6-C7-Cl8 78°", "relative_energy_kj_per_mol": 11.62}